Reaction thermochemistry (calculated, isolated molecules, 298.15 K, from a machine-learned potential, ±2 kJ/mol):

| reaction | ΔH (kJ/mol) | Gibbs energy of reaction (kJ/mol) |
| --- | --- | --- |
| CNC(=O)N[SiH3] + O → CN + O=C(O)N[SiH3] | 18.7 | 16.8 |
| CNC(=O)N[SiH3] + ClCl → O=C(N[SiH3])NCCl + Cl | -127.3 | -123.1 |
| CNC(=O)N[SiH3] + O → CNC(=O)O + N[SiH3] | 8.4 | 1.6 |